## Computed bonds broken and formed (gas phase, 298.15 K, bond dissociation enthalpies in kcal/mol, machine-learned potential, ±0.5 kcal/mol)

O=CCO[SiH2]CO + C → CCO + O=CCO[SiH3]
Broken: C-Si in O=CCO[SiH2]CO 83.0, C-H in C 104.7
Formed: C-C in CCO 87.0, Si-H in O=CCO[SiH3] 92.5
ΔH = 187.7 - 179.5 = 8.2 kcal/mol